Proton affinities (calculated, gas phase, 298.15 K, ±0.4 kcal/mol):

**Clc1nncs1**

ion formed	atom	proton affinity (kcal/mol)
Clc1n[nH+]cs1	N	205.2
Clc1[nH+]ncs1	N	205.1

**Clc1nnn[nH]1**

ion formed	atom	proton affinity (kcal/mol)
Clc1[nH]nn[nH+]1	N	198.1
Clc1n[nH+]n[nH]1	N	197.4
Clc1nn[nH+][nH]1	N	182.4

**Clc1nnon1**

ion formed	atom	proton affinity (kcal/mol)
Clc1non[nH+]1	N	170.6
Clc1nno[nH+]1	N	168.4
Clc1n[nH+]on1	N	161.6

**Clc1noc(Cl)n1**

ion formed	atom	proton affinity (kcal/mol)
Clc1noc(Cl)[nH+]1	N	188.4
Clc1nc(Cl)o[nH+]1	N	185.5

**Cn1cc(CN)nn1**

ion formed	atom	proton affinity (kcal/mol)
Cn1cc(CN)[nH+]n1	N	228.6
Cn1cc(C[NH3+])nn1	N	224.5
Cn1cc(CN)n[nH+]1	N	213.6